Calculated reaction energies (isolated molecules, 298.15 K, machine-learned potential, ±0.03 eV)

reaction: type; ΔH (eV); Gibbs energy of reaction (eV)
CC#N + CSCCN ⇌ CSCC(N)C#N + C: reverse of the exchange of groups with methane; -0.102; -0.038
CSCC(N)C(N)=O ⇌ CSCC(N)C#N + O: reverse of the addition of water to the C≡N bond; 0.943; 0.433
CN(C)C1CCCC(Cl)([N+](=O)[O-])O1 + Cl ⇌ CN(C)C1CCCC([N+](=O)[O-])O1 + ClCl: reverse of the chlorination of a saturated carbon; 1.204; 1.170
CN(C)C1CCC(Cl)C([N+](=O)[O-])O1 + Cl ⇌ CN(C)C1CCCC([N+](=O)[O-])O1 + ClCl: reverse of the chlorination of a saturated carbon; 1.131; 1.120